Geometry, computed (isolated molecules, Å, at the energy minimum):

20
C6H11NOS
H 0.128 1.176 2.173
H 0.680 3.470 0.819
H 1.486 2.768 -0.574
H -0.099 3.548 -0.788
H -0.878 -2.985 0.176
O -1.102 1.240 -0.522
C -0.376 -2.485 -0.655
C 0.536 -1.404 -0.128
H -1.070 -0.749 1.099
C 0.509 2.946 -0.121
H -1.848 -1.128 -1.082
S 1.923 -1.015 -0.883
H 0.365 -1.262 1.961
C 0.455 0.757 1.218
C -0.145 1.615 0.122
C 0.019 -0.688 1.096
H -0.927 -1.517 -2.346
H 1.540 0.846 1.185
N -1.392 -1.912 -1.538
H 0.197 -3.221 -1.212

Structure: CC(=O)CCC(=S)CN

23
C7H13OPS
H 1.501 -0.815 -1.872
H -3.192 2.090 -1.837
C -0.401 -0.363 -1.080
H -2.968 0.959 -0.475
H -0.924 3.367 -0.994
H 1.509 0.556 -0.780
C 1.239 -1.793 2.712
P -0.992 1.148 -1.900
C -0.423 2.439 -0.719
C 1.104 -0.445 -0.922
H 0.649 2.601 -0.811
H 0.493 -2.579 2.580
C 1.121 -0.830 1.563
C -2.779 1.128 -1.535
O 0.699 0.297 1.705
H 1.066 -1.280 3.652
H 1.182 -2.362 0.080
H -3.265 0.343 -2.108
C 1.559 -1.347 0.208
H 2.217 -2.273 2.713
H -0.658 2.182 0.312
S -1.387 -1.610 -0.714
H 2.650 -1.414 0.222

Structure: CC(=O)CCC(=S)P(C)C

26
C12H11NOS
H -3.041 0.573 1.962
C -2.240 2.523 1.561
H 0.850 -1.096 1.102
H 1.418 -2.795 -3.256
H -1.169 -0.612 0.864
C 0.770 -2.463 -1.268
C -3.323 3.211 2.202
C 1.966 -1.853 -0.569
H -1.222 4.334 1.012
H 2.434 -0.376 0.916
N -4.196 3.768 2.722
C -0.125 1.190 0.331
H 2.461 -2.651 -0.009
C -0.161 2.587 0.354
C -1.165 0.466 0.925
O -0.362 -2.206 -0.915
C 1.059 -3.390 -2.415
H 0.159 -3.921 -2.705
C -2.225 1.129 1.524
H 1.851 -4.092 -2.155
H 0.639 3.141 -0.115
C 1.559 -0.729 0.363
S 1.600 1.033 -1.748
C 0.988 0.482 -0.341
H 2.679 -1.506 -1.318
C -1.202 3.254 0.976

Structure: CC(=O)CCC(=S)c1ccc(C#N)cc1

28
C12H14OS
H 1.535 0.408 4.853
H 1.426 -0.132 -2.686
H -2.736 -1.816 -0.641
H -0.043 -1.653 -3.958
H -2.439 -2.519 -4.202
C 0.507 -0.497 -2.247
C 1.848 1.141 4.116
H -1.963 -3.812 -3.110
H -0.670 1.656 0.799
C 0.958 1.075 2.906
S 2.665 0.740 -0.318
C 1.064 2.226 1.929
H 2.871 0.927 3.803
C -1.028 -0.552 -0.396
H 0.361 2.815 -0.011
H -3.377 -2.830 -2.739
H 0.611 3.100 2.405
H 1.844 2.142 4.546
C 0.158 -0.073 -0.960
C 1.038 0.840 -0.207
H 2.116 2.464 1.771
C 0.369 1.920 0.616
C -1.834 -1.436 -1.102
H -1.289 -0.280 0.617
O 0.198 0.149 2.714
C -0.318 -1.356 -2.954
C -1.500 -1.844 -2.392
C -2.371 -2.801 -3.153

Structure: CC(=O)CCC(=S)c1ccc(C)cc1

17
C5H7NO3S
O -3.058 -0.459 -0.337
H -1.217 0.952 -1.326
H 3.219 -0.664 -0.388
C -1.341 1.139 -0.261
H -2.020 1.978 -0.127
H 1.835 0.877 0.765
C 2.367 -1.330 -0.254
H 2.403 -1.731 0.758
C 1.067 -0.598 -0.449
O 0.161 -1.011 -1.133
N 1.011 0.605 0.252
C -1.971 -0.085 0.357
H 2.419 -2.145 -0.966
C -0.033 1.487 0.389
O -1.596 -0.641 1.353
H -3.419 -1.231 0.118
S 0.173 2.859 1.249

Structure: CC(=O)NC(=S)CC(=O)O

18
C5H9NO2S
O -1.887 0.755 0.602
H -0.063 1.280 -1.033
C 0.734 1.052 -0.324
H -3.591 -0.926 1.402
H -0.348 -2.002 0.515
O 2.360 1.205 -2.143
H 2.858 1.355 -0.136
H -2.847 -2.181 0.388
C 0.737 -0.430 -0.080
H 2.601 0.275 -2.087
H -2.301 -1.961 2.051
C 2.052 1.614 -0.827
C -1.657 -0.425 0.698
H 1.968 2.699 -0.858
S 2.031 -1.412 -0.326
H 0.443 1.546 0.606
N -0.423 -1.004 0.385
C -2.667 -1.440 1.167

Structure: CC(=O)NC(=S)CCO